**Heats of reaction, computed (gas phase, 298.15 K, ±0.03 eV)**

reaction: type | ΔH (eV) | Gibbs energy of reaction (eV)
CC(=O)c1cocc1S + O = CC(O)(O)c1cocc1S: hydration of the carbonyl group | -0.121 | 0.404
CC(=O)c1cocc1S + O[N+](=O)[O-] = CC(=O)c1c(S)coc1[N+](=O)[O-] + O: nitration of the aromatic ring with nitric acid | -0.859 | -0.795